# Conformers, computed (gas phase, atoms numbered as in the SMILES, hydrogens last, machine-learned potential, ±0.4 kJ/mol)

## COC[C@H](/N=C/c1cccnn1)[C@]1(C(F)(F)F)NCC[C@H]1Cl

conformer	shape	energy above the lowest (kJ/mol)
1	C1-O2-C3-C4 76°; O2-C3-C4-N5 -164°; C3-C4-N5-C6 112°; N5-C6-C7-C8 -3°; C3-C4-C13-C14 179°	0.0
2	C1-O2-C3-C4 178°; O2-C3-C4-N5 -156°; C3-C4-N5-C6 113°; N5-C6-C7-C8 -5°; C3-C4-C13-C14 180°	0.0
3	C1-O2-C3-C4 180°; O2-C3-C4-N5 -154°; C3-C4-N5-C6 115°; N5-C6-C7-C8 -9°; C3-C4-C13-C14 -179°	4.2
4	C1-O2-C3-C4 77°; O2-C3-C4-N5 -162°; C3-C4-N5-C6 114°; N5-C6-C7-C8 -7°; C3-C4-C13-C14 -178°	4.8
5	C1-O2-C3-C4 -77°; O2-C3-C4-N5 -54°; C3-C4-N5-C6 118°; N5-C6-C7-C8 4°; C3-C4-C13-C14 -54°	9.1

## COC[C@H](/N=C/c1cccnn1)[C@@]1(C(F)(F)F)NCC[C@@H]1Cl

conformer	shape	energy above the lowest (kJ/mol)
1	C1-O2-C3-C4 174°; O2-C3-C4-N5 62°; C3-C4-N5-C6 94°; N5-C6-C7-C8 2°; C3-C4-C13-C14 -54°; hydrogen bond N18-H···O2 2.13 Å	0.0
2	C1-O2-C3-C4 115°; O2-C3-C4-N5 -60°; C3-C4-N5-C6 95°; N5-C6-C7-C8 3°; C3-C4-C13-C14 -55°; hydrogen bond N18-H···N5 2.25 Å	5.7
3	C1-O2-C3-C4 174°; O2-C3-C4-N5 -76°; C3-C4-N5-C6 100°; N5-C6-C7-C8 0°; C3-C4-C13-C14 61°	5.8
4	C1-O2-C3-C4 -174°; O2-C3-C4-N5 -160°; C3-C4-N5-C6 119°; N5-C6-C7-C8 -9°; C3-C4-C13-C14 -143°	7.4
5	C1-O2-C3-C4 176°; O2-C3-C4-N5 -171°; C3-C4-N5-C6 115°; N5-C6-C7-C8 -7°; C3-C4-C13-C14 180°; hydrogen bond N18-H···O2 2.04 Å	9.6

## O=Cc1cccc(NC(=O)CC2CC2)c1

conformer	shape	energy above the lowest (kJ/mol)
1	O1-C2-C3-C4 179°; C6-C7-N8-C9 1°; C7-N8-C9-O10 -1°; N8-C9-C11-C12 23°; C9-C11-C12-C13 -85°	0.0
2	O1-C2-C3-C4 -180°; C6-C7-N8-C9 1°; C7-N8-C9-O10 -1°; N8-C9-C11-C12 137°; C9-C11-C12-C13 -88°	6.1
3	O1-C2-C3-C4 -179°; C6-C7-N8-C9 6°; C7-N8-C9-O10 -3°; N8-C9-C11-C12 -100°; C9-C11-C12-C13 88°	6.1
4	O1-C2-C3-C4 -1°; C6-C7-N8-C9 178°; C7-N8-C9-O10 1°; N8-C9-C11-C12 -120°; C9-C11-C12-C13 85°	7.8
5	O1-C2-C3-C4 0°; C6-C7-N8-C9 -176°; C7-N8-C9-O10 -3°; N8-C9-C11-C12 161°; C9-C11-C12-C13 -87°	8.5

## C=C/C=C(/Oc1ccccc1)C(=O)CF

conformer	shape	energy above the lowest (kJ/mol)
1	C1-C2-C3-C4 -179°; C3-C4-O5-C6 -109°; C4-O5-C6-C7 -169°; C3-C4-C12-O13 20°; C4-C12-C14-F15 176°	0.0
2	C1-C2-C3-C4 -180°; C3-C4-O5-C6 131°; C4-O5-C6-C7 154°; C3-C4-C12-O13 -34°; C4-C12-C14-F15 -35°	3.1
3	C1-C2-C3-C4 179°; C3-C4-O5-C6 23°; C4-O5-C6-C7 67°; C3-C4-C12-O13 32°; C4-C12-C14-F15 47°	4.2

## CNCC(C)(C)c1cc(OC)on1

conformer	shape	energy above the lowest (kJ/mol)
1	C1-N2-C3-C4 173°; N2-C3-C4-C5 -178°; C3-C4-C7-C8 -174°; C8-C9-O10-C11 0°; hydrogen bond N2-H···N13 2.29 Å	0.0
2	C1-N2-C3-C4 -174°; N2-C3-C4-C5 177°; C3-C4-C7-C8 175°; C8-C9-O10-C11 -179°; hydrogen bond N2-H···N13 2.28 Å	1.6
3	C1-N2-C3-C4 174°; N2-C3-C4-C5 179°; C3-C4-C7-C8 -60°; C8-C9-O10-C11 1°	4.2
4	C1-N2-C3-C4 -175°; N2-C3-C4-C5 -50°; C3-C4-C7-C8 -52°; C8-C9-O10-C11 0°	5.5

## CC(=O)C/C=C/c1cccc(CCO)c1

conformer	shape	energy above the lowest (kJ/mol)
1	C1-C2-C4-C5 -167°; C2-C4-C5-C6 131°; C5-C6-C7-C8 17°; C10-C11-C12-C13 -85°; C11-C12-C13-O14 -62°	0.0
2	C1-C2-C4-C5 -82°; C2-C4-C5-C6 115°; C5-C6-C7-C8 -167°; C10-C11-C12-C13 83°; C11-C12-C13-O14 62°	0.1
3	C1-C2-C4-C5 168°; C2-C4-C5-C6 -133°; C5-C6-C7-C8 158°; C10-C11-C12-C13 -95°; C11-C12-C13-O14 62°	0.2
4	C1-C2-C4-C5 -48°; C2-C4-C5-C6 -110°; C5-C6-C7-C8 7°; C10-C11-C12-C13 -85°; C11-C12-C13-O14 -63°	2.8
5	C1-C2-C4-C5 85°; C2-C4-C5-C6 -114°; C5-C6-C7-C8 -13°; C10-C11-C12-C13 94°; C11-C12-C13-O14 180°	4.9